Enthalpies of isomers, computed (isolated molecules, 298.15 K)

C12H14N4O (±0.3 kcal/mol)

{"isomer": "CC(C)(C)c1cccc(/N=C/c2nnno2)c1", "delta_h_relative_to_the_lowest_isomer_listed_kcal_per_mol": 0.0}
{"isomer": "CC(C)(C)c1cccc(/N=C\\c2nnno2)c1", "delta_h_relative_to_the_lowest_isomer_listed_kcal_per_mol": 3.9}

C14H15F3 (±0.3 kcal/mol)

{"isomer": "CC(C)/C=C/C=C/c1ccc(C(F)(F)F)cc1", "delta_h_relative_to_the_lowest_isomer_listed_kcal_per_mol": 0.0}
{"isomer": "CC(C)/C=C\\C=C\\c1ccc(C(F)(F)F)cc1", "delta_h_relative_to_the_lowest_isomer_listed_kcal_per_mol": 1.3}
{"isomer": "CC(C)/C=C\\C=C/c1ccc(C(F)(F)F)cc1", "delta_h_relative_to_the_lowest_isomer_listed_kcal_per_mol": 3.8}
{"isomer": "CC(C)/C=C/C=C\\c1ccc(C(F)(F)F)cc1", "delta_h_relative_to_the_lowest_isomer_listed_kcal_per_mol": 2.4}

C9H12O3 (±0.2 kcal/mol)

{"isomer": "C=C/C=C/OCC(=C)CC(=O)O", "delta_h_relative_to_the_lowest_isomer_listed_kcal_per_mol": 0.0}
{"isomer": "C=C/C=C\\OCC(=C)CC(=O)O", "delta_h_relative_to_the_lowest_isomer_listed_kcal_per_mol": 0.9}

C12H23P (±0.2 kcal/mol)

{"isomer": "CP(C)[C@H]1CCCC[C@H]2CCC[C@H]21", "delta_h_relative_to_the_lowest_isomer_listed_kcal_per_mol": 1.7}
{"isomer": "CP(C)[C@H]1CCCC[C@@H]2CCC[C@H]21", "delta_h_relative_to_the_lowest_isomer_listed_kcal_per_mol": 0.7}
{"isomer": "CP(C)[C@H]1CCCC[C@@H]2CCC[C@@H]21", "delta_h_relative_to_the_lowest_isomer_listed_kcal_per_mol": 0.3}
{"isomer": "CP(C)[C@H]1CCCC[C@H]2CCC[C@@H]21", "delta_h_relative_to_the_lowest_isomer_listed_kcal_per_mol": 0.0}

C9H18N2O2 (±0.2 kcal/mol)

{"isomer": "CC(=O)O[C@H]1CCC[C@H](N(C)C)N1", "delta_h_relative_to_the_lowest_isomer_listed_kcal_per_mol": 2.3}
{"isomer": "CC(=O)O[C@H]1CCC[C@@H](N(C)C)N1", "delta_h_relative_to_the_lowest_isomer_listed_kcal_per_mol": 0.0}

C11H19NO (±0.6 kcal/mol)

{"isomer": "C=C[C@H](OC/C=C\\C1CC1)N(C)C", "delta_h_relative_to_the_lowest_isomer_listed_kcal_per_mol": 10.4}
{"isomer": "C=C(CO/C=C/C1CCC1)N(C)C", "delta_h_relative_to_the_lowest_isomer_listed_kcal_per_mol": 5.3}
{"isomer": "C=C[C@H](OC/C=C/N(C)C)C1CC1", "delta_h_relative_to_the_lowest_isomer_listed_kcal_per_mol": 8.6}
{"isomer": "C=C[C@H](C[C@@H](C=C)N(C)C)[C@@H]1CO1", "delta_h_relative_to_the_lowest_isomer_listed_kcal_per_mol": 11.8}
{"isomer": "C=CC/C=C/CO[C@H](C=C)N(C)C", "delta_h_relative_to_the_lowest_isomer_listed_kcal_per_mol": 5.0}
{"isomer": "C=C[C@H](CN)OC/C=C/C1CCC1", "delta_h_relative_to_the_lowest_isomer_listed_kcal_per_mol": 0.0}

C6H5N7O3 (±0.3 kcal/mol)

{"isomer": "O=C(c1nnn[nH]1)[C@H](/C=N\\O)c1ncon1", "delta_h_relative_to_the_lowest_isomer_listed_kcal_per_mol": 0.0}
{"isomer": "O=C(c1nnn[nH]1)[C@H](/C=N/O)c1ncon1", "delta_h_relative_to_the_lowest_isomer_listed_kcal_per_mol": 0.2}

C7H12O2S (±0.5 kcal/mol)

{"isomer": "O=C(CC1CC1)SCCO", "delta_h_relative_to_the_lowest_isomer_listed_kcal_per_mol": 15.1}
{"isomer": "COCCC(=S)CC(C)=O", "delta_h_relative_to_the_lowest_isomer_listed_kcal_per_mol": 18.9}
{"isomer": "CCOC(=S)CCC(C)=O", "delta_h_relative_to_the_lowest_isomer_listed_kcal_per_mol": 0.0}
{"isomer": "CSCC(=O)OCC1CC1", "delta_h_relative_to_the_lowest_isomer_listed_kcal_per_mol": 12.6}
{"isomer": "C=C(C)CC(=O)C[S@](C)=O", "delta_h_relative_to_the_lowest_isomer_listed_kcal_per_mol": 24.1}